# Conformers of C[Si](C)(C)[C@H]1C[C@@H]1/N=N\c1ccc(C(=O)Nc2ccccc2)cc1, calculated (gas phase, atoms numbered as in the SMILES, hydrogens last, ±0.4 kJ/mol)

{"conformer": "1", "shape": "C1-Si2-C5-C6 -38°; C6-C7-N8-N9 159°; N8-N9-C10-C11 74°; C12-C13-C14-O15 -26°; C13-C14-N16-C17 179°", "relative_energy_kj_per_mol": 0.0}
{"conformer": "2", "shape": "C1-Si2-C5-C6 -152°; C6-C7-N8-N9 157°; N8-N9-C10-C11 80°; C12-C13-C14-O15 -155°; C13-C14-N16-C17 -179°", "relative_energy_kj_per_mol": 0.4}
{"conformer": "3", "shape": "C1-Si2-C5-C6 94°; C6-C7-N8-N9 157°; N8-N9-C10-C11 -108°; C12-C13-C14-O15 -23°; C13-C14-N16-C17 180°", "relative_energy_kj_per_mol": 1.1}
{"conformer": "4", "shape": "C1-Si2-C5-C6 -24°; C6-C7-N8-N9 157°; N8-N9-C10-C11 93°; C12-C13-C14-O15 157°; C13-C14-N16-C17 179°", "relative_energy_kj_per_mol": 1.2}